## Conformers, calculated (isolated molecules, atoms numbered as in the SMILES, hydrogens last, ±0.4 kJ/mol)

### NN[C@H]1CC[C@H]([C@@H](O)c2cnccn2)C1

conformer	shape	ΔE (kJ/mol)
1	H16-N1-N2-C3 -88°; N1-N2-C3-C4 75°; C5-C6-C7-O8 56°; C6-C7-O8-H26 86°; C6-C7-C9-C10 93°; hydrogen bond O8-H···N14 2.16 Å	0.00
2	H16-N1-N2-C3 86°; N1-N2-C3-C4 62°; C5-C6-C7-O8 -64°; C6-C7-O8-H26 114°; C6-C7-C9-C10 67°; hydrogen bond O8-H···N14 1.99 Å	1.82
3	H16-N1-N2-C3 -158°; N1-N2-C3-C4 72°; C5-C6-C7-O8 -65°; C6-C7-O8-H26 113°; C6-C7-C9-C10 67°; hydrogen bond O8-H···N14 1.99 Å	2.22
4	H16-N1-N2-C3 -88°; N1-N2-C3-C4 75°; C5-C6-C7-O8 63°; C6-C7-O8-H26 -174°; C6-C7-C9-C10 -78°	4.86
5	H16-N1-N2-C3 -153°; N1-N2-C3-C4 -174°; C5-C6-C7-O8 -60°; C6-C7-O8-H26 112°; C6-C7-C9-C10 69°; hydrogen bond O8-H···N14 2.00 Å	5.32

### NN[C@H]1CC[C@@H]([C@H](O)c2cnccn2)C1

conformer	shape	ΔE (kJ/mol)
1	H16-N1-N2-C3 -86°; N1-N2-C3-C4 173°; C5-C6-C7-O8 58°; C6-C7-O8-H26 11°; C6-C7-C9-C10 114°	0.00
2	H16-N1-N2-C3 150°; N1-N2-C3-C4 54°; C5-C6-C7-O8 62°; C6-C7-O8-H26 -118°; C6-C7-C9-C10 -66°; hydrogen bond N2-H···O8 2.22 Å; hydrogen bond O8-H···N14 1.96 Å	13.19
3	H16-N1-N2-C3 83°; N1-N2-C3-C4 57°; C5-C6-C7-O8 62°; C6-C7-O8-H26 -116°; C6-C7-C9-C10 -66°; hydrogen bond N2-H···O8 2.25 Å; hydrogen bond O8-H···N14 1.97 Å	13.78
4	H16-N1-N2-C3 -31°; N1-N2-C3-C4 172°; C5-C6-C7-O8 61°; C6-C7-O8-H26 -114°; C6-C7-C9-C10 -67°; hydrogen bond O8-H···N14 1.99 Å	16.24
5	H16-N1-N2-C3 -84°; N1-N2-C3-C4 174°; C5-C6-C7-O8 -170°; C6-C7-O8-H26 -97°; C6-C7-C9-C10 -86°; hydrogen bond O8-H···N14 2.07 Å	16.30

### NN[C@H]1CC[C@@H]([C@@H](O)c2cnccn2)C1

conformer	shape	ΔE (kJ/mol)
1	H16-N1-N2-C3 157°; N1-N2-C3-C4 173°; C5-C6-C7-O8 62°; C6-C7-O8-H26 2°; C6-C7-C9-C10 -111°	0.00
2	H16-N1-N2-C3 -31°; N1-N2-C3-C4 171°; C5-C6-C7-O8 53°; C6-C7-O8-H26 116°; C6-C7-C9-C10 64°; hydrogen bond O8-H···N14 1.98 Å	15.07
3	H16-N1-N2-C3 -88°; N1-N2-C3-C4 174°; C5-C6-C7-O8 53°; C6-C7-O8-H26 110°; C6-C7-C9-C10 68°; hydrogen bond O8-H···N14 2.00 Å	18.38
4	H16-N1-N2-C3 32°; N1-N2-C3-C4 72°; C5-C6-C7-O8 -61°; C6-C7-O8-H26 98°; C6-C7-C9-C10 85°; hydrogen bond O8-H···N14 2.09 Å	21.79
5	H16-N1-N2-C3 -31°; N1-N2-C3-C4 173°; C5-C6-C7-O8 60°; C6-C7-O8-H26 -60°; C6-C7-C9-C10 -115°	23.68

### Nc1ccc([C@H]2NC(=O)[C@H]2C(F)(F)F)cc1

conformer	shape	ΔE (kJ/mol)
1	H17-N1-C2-C3 157°; C4-C5-C6-N7 161°; C8-C10-C11-F12 44°	0.00
2	H17-N1-C2-C3 -157°; C4-C5-C6-N7 158°; C8-C10-C11-F12 -77°	0.82

### CC(=O)Nc1ccccc1Cl

conformer	shape	ΔE (kJ/mol)
1	C1-C2-N4-C5 177°; C2-N4-C5-C6 2°	0.00
2	C1-C2-N4-C5 -13°; C2-N4-C5-C6 101°	19.90
3	C1-C2-N4-C5 0°; C2-N4-C5-C6 0°	20.89
4	C1-C2-N4-C5 177°; C2-N4-C5-C6 -113°	21.35

### CNC(=O)NNC(C)=O

conformer	shape	ΔE (kJ/mol)
1	C1-N2-C3-O4 7°; N2-C3-N5-N6 -16°; C3-N5-N6-C7 121°; N5-N6-C7-C8 -11°	0.00
2	C1-N2-C3-O4 -5°; N2-C3-N5-N6 -18°; C3-N5-N6-C7 119°; N5-N6-C7-C8 -13°	0.03
3	C1-N2-C3-O4 9°; N2-C3-N5-N6 -167°; C3-N5-N6-C7 125°; N5-N6-C7-C8 -173°; hydrogen bond N5-H···O9 2.10 Å	0.70
4	C1-N2-C3-O4 -174°; N2-C3-N5-N6 167°; C3-N5-N6-C7 -130°; N5-N6-C7-C8 173°	3.36